Reaction thermochemistry (computed, isolated molecules, 298.15 K, ±0.03 eV):

reaction	type	heat of reaction (eV)
COc1nc(NC(C)=O)c[nH]1 + nitric acid, O[N+](=O)[O-] = COc1nc(NC(C)=O)c([N+](=O)[O-])[nH]1 + water, O	nitration of the aromatic ring with nitric acid	-1.259
COc1nc(NC(C)=O)c[nH]1 + chlorine, ClCl = COc1nc(NC(C)=O)c(Cl)[nH]1 + hydrogen chloride, Cl	chlorination of the aromatic ring	-0.904
COc1nc(NC(C)=O)c[nH]1 + chlorine, ClCl = COc1nc(NC(=O)CCl)c[nH]1 + hydrogen chloride, Cl	chlorination of a saturated carbon	-1.162
COc1nc(NC(C)=O)c[nH]1 + chlorine, ClCl = CC(=O)Nc1c[nH]c(OCCl)n1 + hydrogen chloride, Cl	chlorination of a saturated carbon	-1.252
COc1nc(NC(C)=O)c[nH]1 + methane, C = ethane, CC + COc1nc(NC=O)c[nH]1	exchange of groups with methane	0.378
COc1nc(NC(C)=O)c[nH]1 + water, O = acetic acid, CC(=O)O + COc1nc(N)c[nH]1	hydrolysis of the C(=O)-N bond	0.250